Electron affinities of radicals (calculated, isolated molecules, 298.15 K, from a machine-learned potential, ±0.03 eV)

radical	anion	electron affinity (eV)
CCC[Si](C)(CC[O])CNc1cc(S(C)(=O)=O)[nH]c1Cl	CCC[Si](C)(CC[O-])CNc1cc(S(C)(=O)=O)[nH]c1Cl	2.989
CCC[Si](C)(CCO)C[N]c1cc(S(C)(=O)=O)[nH]c1Cl	CCC[Si](C)(CCO)C[N-]c1cc(S(C)(=O)=O)[nH]c1Cl	2.326
[CH2]S(=O)(=O)c1cc(NC[Si](C)(CCC)CCO)c(Cl)[nH]1	[CH2-]S(=O)(=O)c1cc(NC[Si](C)(CCC)CCO)c(Cl)[nH]1	2.505
CCC[Si](C)(CCO)CNC1=C(Cl)[N]C(S(C)(=O)=O)=C1	CCC[Si](C)(CCO)CNc1cc(S(C)(=O)=O)[n-]c1Cl	2.807
CCC[Si](C)(c1nnno1)C(C=Nc1ncc([N]O)s1)C(F)F	CCC[Si](C)(c1nnno1)C(C=Nc1ncc([N-]O)s1)C(F)F	2.358
CCC[Si](C)(c1nnno1)C(C=Nc1ncc(N[O])s1)C(F)F	CCC[Si](C)(c1nnno1)C(C=Nc1ncc(N[O-])s1)C(F)F	2.109